Computed bonds broken and formed (gas phase, 298.15 K, bond dissociation enthalpies in kcal/mol, ±0.5 kcal/mol)

CC(C)(C)C=CBr + Br -> BrC=CBr + CC(C)C; broken C-C in CC(C)(C)C=CBr 97.3, Br-H in Br 87.2; formed C-Br in BrC=CBr 77.8, C-H in CC(C)C 96.8; ΔH 184.5 - 174.6 = 9.9 kcal/mol

CC1CCCCCC1O + N -> CN + OC1CCCCCC1; broken C-C in CC1CCCCCC1O 86.8, N-H in N 107.2; formed C-N in CN 84.2, C-H in OC1CCCCCC1 97.1; ΔH 194.0 - 181.3 = 12.7 kcal/mol

CCC(O)C(=O)OC + Cl -> CCl + COC(=O)C(C)O; broken C-C in CCC(O)C(=O)OC 91.2, Cl-H in Cl 103.0; formed C-Cl in CCl 83.6, C-H in COC(=O)C(C)O 102.8; ΔH 194.2 - 186.4 = 7.8 kcal/mol

C=C(O)CN(C)C + Br -> CN(C)CC(O)=CBr + [H][H]; broken C-H in C=C(O)CN(C)C 115.0, Br-H in Br 87.2; formed C-Br in CN(C)CC(O)=CBr 83.1, H-H in [H][H] 104.1; ΔH 202.2 - 187.2 = 15.0 kcal/mol

C=C(O)C1CC1 + CCl -> C + OC(=CCl)C1CC1; broken H-C in C=C(O)C1CC1 113.1, C-Cl in CCl 83.6; formed H-C in C 104.7, C-Cl in OC(=CCl)C1CC1 98.7; ΔH 196.7 - 203.4 = -6.7 kcal/mol